# Tautomeric equilibria (calculated, gas phase, 298.15 K, from a machine-learned potential, ±0.5 kcal/mol)

tautomer A,tautomer B,ΔH (A to B) (kcal/mol),ΔG (A to B) (kcal/mol)
COCC=CC(O)=CSC,COCC=CC(=O)CSC,-4.8,-5.0